Reaction thermochemistry (computed, isolated molecules, 298.15 K, ±0.6 kcal/mol)

| reaction | type | reaction enthalpy (kcal/mol) |
| --- | --- | --- |
| Clc1n[nH]c2c1NCC2 + Cl -> c1n[nH]c2c1NCC2 + ClCl | reverse of the chlorination of the aromatic ring | 27.9 |
| ClC1CNc2cn[nH]c21 + Cl -> c1n[nH]c2c1NCC2 + ClCl | reverse of the chlorination of a saturated carbon | 29.8 |
| O=[N+]([O-])c1n[nH]c2c1NCC2 + O -> c1n[nH]c2c1NCC2 + O[N+](=O)[O-] | reverse of the nitration of the aromatic ring with nitric acid | 29.1 |
| ClC1Cc2[nH]ncc2N1 + Cl -> c1n[nH]c2c1NCC2 + ClCl | reverse of the chlorination of a saturated carbon | 33.9 |